# Calculated isomers (gas phase, 298.15 K, ±1 kJ/mol)

## C7H8F3NO2

isomer: ΔH relative to the lowest isomer listed (kJ/mol)
NC(=O)[C@H]1CC[C@@H](C(F)(F)F)C1=O: 0
NC(=O)[C@H]1CC[C@H](C(F)(F)F)C1=O: 0

## C9H17NO2

CO/C(C[C@H]1CO1)=N\CC(C)C: 17
CO/C(C[C@H]1CO1)=N/CC(C)C: 0

## C11H13N3O3

CN(C)/C=N\C(=O)Cc1ccc([N+](=O)[O-])cc1: 21
CN(C)/C=N/C(=O)Cc1ccc([N+](=O)[O-])cc1: 0